# Proton affinities (computed, isolated molecules, 298.15 K, ±1.9 kJ/mol)

## CN(C)c1cnno1

| ion formed | atom | proton affinity (kJ/mol) |
| --- | --- | --- |
| CN(C)c1cn[nH+]o1 | N | 869 |
| CN(C)c1c[nH+]no1 | N | 866 |

## CC(C)(C)BCC=O

| ion formed | atom | proton affinity (kJ/mol) |
| --- | --- | --- |
| CC(C)(C)BCC=[OH+] | O | 820 |

## Oc1ncccc1Cl

| ion formed | atom | proton affinity (kJ/mol) |
| --- | --- | --- |
| Oc1[nH+]cccc1Cl | N | 905 |
| [OH2+]c1ncccc1Cl | O | 729 |

## CC(C)C1CCOCC1

| ion formed | atom | proton affinity (kJ/mol) |
| --- | --- | --- |
| CC(C)C1CC[OH+]CC1 | O | 834 |

## Sc1cc(S)[nH]n1

| ion formed | atom | proton affinity (kJ/mol) |
| --- | --- | --- |
| Sc1cc([SH2+])n[nH]1 | S | 780 |
| Sc1cc([SH2+])[nH]n1 | S | 732 |

## FC(F)(F)CO[SiH3]

| ion formed | atom | proton affinity (kJ/mol) |
| --- | --- | --- |
| FC(F)(F)C[OH+][SiH3] | O | 741 |

## N=C=NCc1cccs1

| ion formed | atom | proton affinity (kJ/mol) |
| --- | --- | --- |
| [NH2+]=C=NCc1cccs1 | N | 880 |
| N=C=[NH+]Cc1cccs1 | N | 866 |

## CCC(C)(C)B(O)O

| ion formed | atom | proton affinity (kJ/mol) |
| --- | --- | --- |
| CCC(C)(C)B(O)[OH2+] | O | 773 |

## CC(=O)N(C)CCC#N

| ion formed | atom | proton affinity (kJ/mol) |
| --- | --- | --- |
| CC(=[OH+])N(C)CCC#N | O | 892 |
| CC(=O)N(C)CCC#[NH+] | N | 803 |

## CCC=NCOC

| ion formed | atom | proton affinity (kJ/mol) |
| --- | --- | --- |
| CCC=[NH+]COC | N | 944 |
| CCC=NC[OH+]C | O | 826 |